**Isomers, computed (isolated molecules, 298.15 K)**

C17H27FN4OS (±1.4 kJ/mol):

isomer: ΔH relative to the lowest isomer listed (kJ/mol)
- CC(=O)N[C@H]1CS[C@@H](CNc2[nH]cc3c2CCCC3)[C@@](F)(CN)C1: 0
- CC(=O)N[C@H]1CS[C@H](CNc2[nH]cc3c2CCCC3)[C@](F)(CN)C1: 8

C11H10F3NO2 (±1.1 kJ/mol):

- COc1ccc([C@H]2NC(=O)[C@@H]2C(F)(F)F)cc1: 0
- COc1ccc([C@H]2NC(=O)[C@H]2C(F)(F)F)cc1: 8

C4H7F2NO (±0.8 kJ/mol):

- OC[C@H]1C[N@]1C(F)F: 0
- OC[C@H]1C[N@@]1C(F)F: 17

C10H18NOP (±2 kJ/mol):

- CC(=O)N[C@H]1CCC=C[C@@H]1P(C)C: 0
- C=C[C@H](C[C@@H](C=C)P(C)C)C(N)=O: 79
- CP(C)[C@H]1C[C@H]2CCN[C@H]2[C@H]2O[C@H]21: 135
- C#C[C@H]1CN[C@@H](P(C)C)C[C@@H]1OC: 251

C9H16O3Si (±2 kJ/mol):

- C[Si](C)(C)CC(=O)/C=C\CC(=O)O: 0
- C[Si](C)(C)/C=C/C(=O)CCC(=O)O: 11
- C=CCC(=O)OC(=O)C[Si](C)(C)C: 20
- CC(=O)CC(=O)CC(=O)[Si](C)(C)C: 64
- C[Si](C)(C)CC(O)(O)c1ccco1: 65
- CC(=O)C(=O)CCC(=O)[Si](C)(C)C: 71
- COC(=O)[C@H](C=O)/C=C/[Si](C)(C)C: 96
- C=C[C@H](OC(=O)CC=O)[Si](C)(C)C: 98
- C=CO[C@H](/C=C/C(=O)O)[Si](C)(C)C: 112
- C=CO[C@H](/C=C/[Si](C)(C)C)C(=O)O: 125
- C[Si](C)(C)/C=C/C(=O)OC[C@H]1CO1: 177
- C#CCCOC(=O)OC[Si](C)(C)C: 179

C6H5ClO (±0.8 kJ/mol):

- C#C[C@H](C=O)/C=C/Cl: 0
- C#C[C@H](C=O)/C=C\Cl: 1

C8H9N3O (±0.9 kJ/mol):

- O/N=C\[C@H]1CCc2ccnnc21: 0
- O/N=C/[C@H]1CCc2ccnnc21: 0

C18H20N2O (±1.3 kJ/mol):

- C[C@H]1OCCC[C@@H]1/C=N/[C@@H]1Cc2ccc3cnccc3c21: 0
- C[C@H]1OCCC[C@H]1/C=N/[C@H]1Cc2ccc3cnccc3c21: 3
- C[C@H]1OCCC[C@H]1/C=N/[C@@H]1Cc2ccc3cnccc3c21: 15
- C[C@H]1OCCC[C@H]1/C=N\[C@@H]1Cc2ccc3cnccc3c21: 21